Reaction enthalpies from bond strengths, calculated (gas phase, 298.15 K, bond dissociation enthalpies in kcal/mol, ±0.5 kcal/mol)

CCCC(=O)NCOC + CCl -> CCCC(=O)NC + COCCl; broken N-C in CCCC(=O)NCOC 96.2, C-Cl in CCl 83.6; formed N-C in CCCC(=O)NC 94.6, C-Cl in COCCl 83.4; ΔH 179.8 - 178.0 = 1.8 kcal/mol

CCn1ccc(N)n1 + Br -> NBr + CCn1cccn1; broken N-C in CCn1ccc(N)n1 108.7, Br-H in Br 87.2; formed N-Br in NBr 52.1, C-H in CCn1cccn1 117.3; ΔH 195.9 - 169.4 = 26.5 kcal/mol